Bond dissociation enthalpies (calculated, isolated molecules, 298.15 K, some bonds left out, ±2 kJ/mol)

NC(N)C(=O)OCC(F)(F)F:

{"bond": "C-F", "radicals_formed": "NC(N)C(=O)OC[C](F)F + [F]", "bond_dissociation_enthalpy_kj_per_mol": 532}
{"bond": "N-H", "radicals_formed": "[NH]C(N)C(=O)OCC(F)(F)F + [H]", "bond_dissociation_enthalpy_kj_per_mol": 428}
{"bond": "C-H", "radicals_formed": "NC(N)C(=O)O[CH]C(F)(F)F + [H]", "bond_dissociation_enthalpy_kj_per_mol": 420}
{"bond": "C-O", "radicals_formed": "NC(N)[C]=O + [O]CC(F)(F)F", "bond_dissociation_enthalpy_kj_per_mol": 414}
{"bond": "C-C", "radicals_formed": "[CH2]OC(=O)C(N)N + F[C](F)F", "bond_dissociation_enthalpy_kj_per_mol": 404}
{"bond": "C-C", "radicals_formed": "N[CH]N + O=[C]OCC(F)(F)F", "bond_dissociation_enthalpy_kj_per_mol": 363}
{"bond": "C-H", "radicals_formed": "N[C](N)C(=O)OCC(F)(F)F + [H]", "bond_dissociation_enthalpy_kj_per_mol": 310}
{"bond": "C-N", "radicals_formed": "[NH2] + N[CH]C(=O)OCC(F)(F)F", "bond_dissociation_enthalpy_kj_per_mol": 287}

NC(N)C(=O)OCC1CC1:

{"bond": "C-H", "radicals_formed": "NC(N)C(=O)OCC1[CH]C1 + [H]", "bond_dissociation_enthalpy_kj_per_mol": 456}
{"bond": "C-H", "radicals_formed": "NC(N)C(=O)OC[C]1CC1 + [H]", "bond_dissociation_enthalpy_kj_per_mol": 450}
{"bond": "N-H", "radicals_formed": "[NH]C(N)C(=O)OCC1CC1 + [H]", "bond_dissociation_enthalpy_kj_per_mol": 425}
{"bond": "C-C", "radicals_formed": "[CH2]OC(=O)C(N)N + [CH]1CC1", "bond_dissociation_enthalpy_kj_per_mol": 415}
{"bond": "C-O", "radicals_formed": "NC(N)[C]=O + [O]CC1CC1", "bond_dissociation_enthalpy_kj_per_mol": 415}
{"bond": "C-H", "radicals_formed": "NC(N)C(=O)O[CH]C1CC1 + [H]", "bond_dissociation_enthalpy_kj_per_mol": 404}
{"bond": "C-C", "radicals_formed": "N[CH]N + O=[C]OCC1CC1", "bond_dissociation_enthalpy_kj_per_mol": 355}
{"bond": "C-H", "radicals_formed": "N[C](N)C(=O)OCC1CC1 + [H]", "bond_dissociation_enthalpy_kj_per_mol": 314}
{"bond": "C-N", "radicals_formed": "[NH2] + N[CH]C(=O)OCC1CC1", "bond_dissociation_enthalpy_kj_per_mol": 291}

NC(N)C(=O)OCCO:

{"bond": "O-H", "radicals_formed": "NC(N)C(=O)OCC[O] + [H]", "bond_dissociation_enthalpy_kj_per_mol": 443}
{"bond": "N-H", "radicals_formed": "[NH]C(N)C(=O)OCCO + [H]", "bond_dissociation_enthalpy_kj_per_mol": 425}
{"bond": "C-H", "radicals_formed": "NC(N)C(=O)O[CH]CO + [H]", "bond_dissociation_enthalpy_kj_per_mol": 419}
{"bond": "C-O", "radicals_formed": "NC(N)[C]=O + [O]CCO", "bond_dissociation_enthalpy_kj_per_mol": 412}
{"bond": "C-O", "radicals_formed": "[CH2]COC(=O)C(N)N + [OH]", "bond_dissociation_enthalpy_kj_per_mol": 398}
{"bond": "C-H", "radicals_formed": "NC(N)C(=O)OC[CH]O + [H]", "bond_dissociation_enthalpy_kj_per_mol": 381}
{"bond": "C-C", "radicals_formed": "[CH2]OC(=O)C(N)N + [CH2]O", "bond_dissociation_enthalpy_kj_per_mol": 363}
{"bond": "C-C", "radicals_formed": "N[CH]N + O=[C]OCCO", "bond_dissociation_enthalpy_kj_per_mol": 355}
{"bond": "C-H", "radicals_formed": "N[C](N)C(=O)OCCO + [H]", "bond_dissociation_enthalpy_kj_per_mol": 306}
{"bond": "C-N", "radicals_formed": "[NH2] + N[CH]C(=O)OCCO", "bond_dissociation_enthalpy_kj_per_mol": 287}

NC(N)C(=O)OCF:

{"bond": "C-F", "radicals_formed": "[CH2]OC(=O)C(N)N + [F]", "bond_dissociation_enthalpy_kj_per_mol": 482}
{"bond": "N-H", "radicals_formed": "[NH]C(N)C(=O)OCF + [H]", "bond_dissociation_enthalpy_kj_per_mol": 432}
{"bond": "C-H", "radicals_formed": "NC(N)C(=O)O[CH]F + [H]", "bond_dissociation_enthalpy_kj_per_mol": 427}
{"bond": "C-O", "radicals_formed": "NC(N)[C]=O + [O]CF", "bond_dissociation_enthalpy_kj_per_mol": 393}
{"bond": "C-C", "radicals_formed": "N[CH]N + O=[C]OCF", "bond_dissociation_enthalpy_kj_per_mol": 357}
{"bond": "C-H", "radicals_formed": "N[C](N)C(=O)OCF + [H]", "bond_dissociation_enthalpy_kj_per_mol": 309}
{"bond": "C-N", "radicals_formed": "[NH2] + N[CH]C(=O)OCF", "bond_dissociation_enthalpy_kj_per_mol": 286}